Isomers (calculated, gas phase, 298.15 K):

**C7H14O4 (±0.009 eV)**

isomer                        relative enthalpy (eV)
CC[C@@H](O)[C@@H](O)CCC(=O)O  0.000
CC[C@@H](O)[C@H](O)CCC(=O)O   0.021

**C9H11NS (±0.02 eV)**

isomer                      relative enthalpy (eV)
Cc1ccc([C@@H]2N[C@H]2S)cc1  0.000
C=CC/C=C/S[C@@H](C#N)C=C    1.340

**C10H15N3 (±0.02 eV)**

isomer                            relative enthalpy (eV)
c1cc(NCC2CCCC2)ncn1               0.000
C1CC[C@@H]2Cc3[nH]nnc3C[C@H]2C1   0.360
c1n[nH]c2c1CC[C@@H]1CCNC[C@@H]21  0.365
CN[C@@H]1Cc2ccncc2CCN1            0.461
CCc1nnc2c(n1)CCCCC2               0.626
c1[nH]nc2c1[C@@H]1CCCCC[C@@H]1N2  0.872
CN(C)c1ccnc(C2CCC2)n1             0.889
CC(C)[C@@H]1CCCc2nnncc21          1.504

**C12H11FO3 (±0.03 eV)**

isomer                                relative enthalpy (eV)
CC(=O)CC(=O)/C=C(\O)c1ccc(F)cc1       0.000
CC(=O)CC(=O)CC(=O)c1ccc(F)cc1         0.119
CC(=O)C(=O)CCC(=O)c1ccc(F)cc1         0.162
C=CCC(=O)OC(=O)Cc1ccc(F)cc1           0.194
CC(=O)[C@@H](O)/C=C/C(=O)c1ccc(F)cc1  0.648
C=CO[C@@H](/C=C/C(=O)O)c1ccc(F)cc1    0.962
C=CO[C@@H](/C=C/c1ccc(F)cc1)C(=O)O    1.056
O=C(Cc1ccc(F)cc1)C(=O)C[C@@H]1CO1     1.608